# Computed conformers of CP(C)[C@H](N)C(=O)O (gas phase, atoms numbered as in the SMILES, hydrogens last, machine-learned potential, ±0.004 eV)

conformer: shape, relative energy (eV)
- 1: C1-P2-C4-N5 86°; P2-C4-N5-H16 31°; P2-C4-C6-O7 -76°; C4-C6-O8-H18 5°; hydrogen bond O8-H···N5 1.93 Å, 0.000
- 2: C1-P2-C4-N5 -172°; P2-C4-N5-H16 -89°; P2-C4-C6-O7 95°; C4-C6-O8-H18 178°, 0.068
- 3: C1-P2-C4-N5 -167°; P2-C4-N5-H16 94°; P2-C4-C6-O7 -49°; C4-C6-O8-H18 1°; hydrogen bond O8-H···N5 1.89 Å, 0.089
- 4: C1-P2-C4-N5 -172°; P2-C4-N5-H16 -71°; P2-C4-C6-O7 95°; C4-C6-O8-H18 178°, 0.090